**Reaction enthalpies from bond strengths, calculated (isolated molecules, 298.15 K, bond dissociation enthalpies in kJ/mol, machine-learned potential, ±2 kJ/mol)**

C=CCNS(=O)(=O)CC=C + methane (C) → propene (C=CC) + C=CCNS(C)(=O)=O; broken C-C in C=CCNS(=O)(=O)CC=C 432.9, C-H in methane (C) 438.0; formed C-C in propene (C=CC) 423.0, C-H in C=CCNS(C)(=O)=O 433.2; ΔH 870.9 - 856.2 = 14.7 kJ/mol